Calculated reaction enthalpies from bond strengths (isolated molecules, 298.15 K, bond dissociation enthalpies in kcal/mol, machine-learned potential, ±0.4 kcal/mol)

O=C(O)C1NC1Cl + hydrogen, [H][H] → formic acid, O=CO + ClC1CN1
Broken: C-C in O=C(O)C1NC1Cl 99.7, H-H in hydrogen, [H][H] 104.1
Formed: C-H in formic acid, O=CO 98.4, C-H in ClC1CN1 105.7
ΔH = 203.8 - 204.1 = -0.3 kcal/mol